**Geometry, calculated (isolated molecules, Å, at the energy minimum)**

51
C18H30N2O
H 3.345 0.947 -0.874
C -4.684 -0.193 0.267
C -3.228 1.685 0.747
C 3.783 -3.409 -1.369
H 4.378 -5.146 1.216
H -0.879 1.304 2.079
H -0.498 2.329 0.699
C 1.832 -0.503 -1.258
H -0.848 -1.083 -1.328
C 4.285 -4.309 0.548
H 4.434 -0.865 -2.053
O 3.815 -4.591 -0.694
H 1.980 -0.488 -2.342
C -2.019 0.847 0.298
H -2.341 3.502 1.024
N -4.467 1.237 0.116
H 2.706 -1.066 1.309
H -0.476 -0.024 -2.679
C 2.903 -0.049 0.957
H 1.950 1.881 1.053
H 3.815 0.291 1.455
C 4.216 -2.384 -0.592
H 5.221 -0.520 -0.526
H -2.723 0.506 -1.718
C -5.616 1.942 0.673
H -4.644 -0.514 1.320
H 0.216 -0.615 0.946
H 1.599 -1.537 -0.985
H -5.671 -0.436 -0.119
H -1.620 1.858 -1.560
C 0.650 0.386 -0.888
C -1.814 0.837 -1.215
N -3.104 3.113 0.489
H 4.933 -2.492 1.546
H -6.512 1.635 0.138
C 3.116 -0.076 -0.554
C 1.727 0.846 1.333
H 1.574 0.838 2.415
H -5.481 3.012 0.566
H 3.438 -3.457 -2.385
H -2.906 3.267 -0.492
C -0.737 1.301 0.994
C -0.629 -0.044 -1.597
H -3.307 1.576 1.845
C 4.546 -2.986 0.672
C 4.316 -0.940 -0.970
C 0.447 0.412 0.628
H -3.955 -0.768 -0.298
H -2.193 -0.183 0.623
H -5.754 1.713 1.741
H 0.881 1.414 -1.201
SMILES: CN(C)[C@H](N)[C@H]1CC[C@@H]2C[C@H](Cc3ccoc3)CC[C@H]2C1

17
C6H9NO
H 0.658 1.868 -0.100
O -2.593 -1.436 -0.504
H -0.945 1.027 1.159
C 2.273 -0.820 1.531
H -3.260 0.027 0.775
H -1.892 -1.229 -1.136
C 2.115 -0.343 0.436
C -1.203 0.323 0.363
C 1.879 0.263 -0.872
N -0.552 0.246 -0.720
H 2.429 -1.252 2.488
C -2.372 -0.585 0.586
C 0.602 1.105 -0.884
H 0.521 1.602 -1.850
H 2.727 0.892 -1.140
H 1.795 -0.519 -1.627
H -2.185 -1.167 1.495
SMILES: C#CCC/N=C/CO

17
C8H8S
C 1.486 -2.979 0.491
C -1.732 2.178 -0.165
C 0.838 -0.649 -0.049
C 2.522 -2.263 -0.034
H -1.097 2.952 -0.582
S 0.058 -2.040 0.611
C -3.011 2.455 0.119
H 3.508 -2.671 -0.191
H -3.428 3.435 -0.058
H 2.819 -0.193 -0.766
C 2.151 -0.928 -0.343
H 1.483 -4.006 0.814
H 0.778 1.404 -0.666
H -1.752 0.107 0.476
C -1.122 0.883 0.052
H -3.666 1.700 0.533
C 0.164 0.617 -0.243
SMILES: C=C/C=C/c1cccs1

17
C8H8S
C 1.356 -0.652 2.608
C 0.386 -2.057 1.054
H -1.336 0.205 -2.508
H -0.814 -1.667 -1.250
H -0.682 3.798 -1.868
C -0.900 2.766 -2.100
C -0.815 0.381 -1.574
H 1.323 -2.788 2.918
C 0.165 -0.847 0.435
C -0.511 -0.710 -0.841
H 0.063 -2.991 0.618
H -1.425 2.561 -3.024
S 0.807 0.432 1.403
H -0.011 2.022 -0.366
C -0.534 1.772 -1.279
C 1.064 -1.948 2.293
H 1.863 -0.276 3.480
SMILES: C=C/C=C\c1cccs1